## Geometry, calculated (isolated molecules, Å, at the energy minimum)

21
C9H12
C -1.25 -1.36 -2.63
C -0.55 -0.12 2.32
C -0.40 -0.33 -0.62
H -1.58 -0.11 1.98
H -1.31 -1.47 -3.71
H -1.86 -2.02 -2.03
C 0.43 0.64 1.52
H 0.26 0.27 -3.96
H 0.16 1.51 -2.70
C 1.34 1.44 2.11
H -0.99 -1.35 3.98
C -0.23 -0.82 3.41
H 1.46 0.33 -2.66
C 0.40 0.47 -2.90
H 0.79 -0.90 3.75
H 1.02 1.21 -0.48
C 0.37 0.54 0.06
C -0.45 -0.45 -2.07
H -1.03 -1.02 -0.06
H 1.37 1.56 3.18
H 2.06 1.98 1.51
SMILES: C=CC(=C)/C=C/C(=C)C

17
C7H8F2
F -0.71 -1.88 3.09
H -0.09 2.47 -1.93
C 0.39 -1.21 2.63
C 0.01 -0.21 -1.67
C 0.25 0.39 0.77
C 0.08 0.82 -0.62
H 0.41 1.19 1.49
C 0.21 -0.87 1.19
C 0.00 2.13 -0.91
F 1.44 -2.06 2.78
H 0.72 -1.03 -1.60
H -1.61 0.59 -2.76
H 0.03 -1.71 0.53
C -0.86 -0.19 -2.68
H 0.55 -0.35 3.26
H 0.04 2.88 -0.13
H -0.86 -0.96 -3.44
SMILES: C=CC(=C)/C=C/C(F)F

18
C8H9N
C 1.93 0.76 0.46
H 2.75 0.42 1.11
C -1.90 -2.12 0.69
H -2.93 -0.30 0.65
H 1.11 1.07 1.10
C 0.24 -0.69 -0.72
C 1.51 -0.35 -0.46
C 2.40 1.93 -0.28
C -0.97 -0.00 -0.21
H 2.30 -0.92 -0.93
H -0.39 1.94 -0.84
H -2.71 -2.67 1.15
N 2.76 2.85 -0.89
C -1.13 1.32 -0.35
H -2.03 1.80 0.01
C -2.01 -0.82 0.41
H -0.99 -2.67 0.47
H 0.07 -1.54 -1.36
SMILES: C=CC(=C)/C=C\CC#N

19
C7H11N
C -0.94 0.89 -1.35
H -1.34 0.11 2.63
H -1.30 -1.53 0.79
N 2.36 -1.19 -1.53
H -2.30 1.67 2.91
H 0.91 -2.34 0.54
C -1.79 1.01 2.23
H -0.48 0.28 -2.11
C -1.72 1.29 0.92
H -1.32 1.86 -1.64
C 0.70 -1.32 0.23
H -2.17 2.20 0.55
C 1.87 -0.55 -0.30
H 2.67 -0.60 0.43
H 1.59 0.50 -0.43
C -1.05 0.46 -0.08
C -0.56 -0.87 0.34
H 3.17 -0.70 -1.88
H 1.66 -1.15 -2.25
SMILES: C=CC(=C)/C=C\CN